## Conformers of C=CCC[C@](N)(C#N)c1ccc(C(F)(F)F)cc1, computed (isolated molecules, atoms numbered as in the SMILES, hydrogens last, from a machine-learned potential, ±0.1 kcal/mol)

conformer: shape, relative energy (kcal/mol)
1: C1-C2-C3-C4 -118°; C2-C3-C4-C5 177°; C3-C4-C5-N6 60°; C4-C5-N6-H26 178°; C4-C5-C9-C10 93°, 0.00
2: C1-C2-C3-C4 130°; C2-C3-C4-C5 -64°; C3-C4-C5-N6 -169°; C4-C5-N6-H26 -176°; C4-C5-C9-C10 106°, 0.36
3: C1-C2-C3-C4 -118°; C2-C3-C4-C5 -180°; C3-C4-C5-N6 -62°; C4-C5-N6-H26 -57°; C4-C5-C9-C10 -98°, 0.41
4: C1-C2-C3-C4 -131°; C2-C3-C4-C5 70°; C3-C4-C5-N6 173°; C4-C5-N6-H26 179°; C4-C5-C9-C10 -64°, 0.51
5: C1-C2-C3-C4 114°; C2-C3-C4-C5 88°; C3-C4-C5-N6 -178°; C4-C5-N6-H26 -59°; C4-C5-C9-C10 105°, 0.89